Torsional profiles (calculated, isolated molecules, the rest relaxed at each angle, atoms numbered as in the SMILES, hydrogens last, from a machine-learned potential, ±0.4 kJ/mol)

C[C@@H](F)Cc1ccccc1:

C1-C2-C4-C5 angle (degrees): energy (kJ/mol)
- 0: 18
- 30: 11
- 60: 0
- 90: 4
- 120: 14
- 150: 7
- 180: 2
- 210: 12
- 240: 24
- 270: 14
- 300: 2
- 330: 7

CP(C)[C@@H]1O[C@@H]1CC#N:

O5-C6-C7-C8 angle (degrees): energy (kJ/mol)
- 0: 19
- 30: 18
- 60: 8
- 90: 6
- 120: 11
- 150: 11
- 180: 3
- 210: 0
- 240: 8
- 270: 23
- 300: 26
- 330: 18

OC1=CC1:

H5-O1-C2-C3 angle (degrees): energy (kJ/mol)
- 0: 0
- 30: 4
- 60: 14
- 90: 21
- 120: 15
- 150: 4
- 180: 0
- 210: 4
- 240: 15
- 270: 21
- 300: 14
- 330: 4

CC(=O)O[C@@H]1CC=CCC1:

C1-C2-O4-C5 angle (degrees): energy (kJ/mol)
- 0: 31
- 30: 38
- 60: 48
- 90: 58
- 120: 35
- 150: 10
- 180: 0
- 210: 11
- 240: 37
- 270: 51
- 300: 44
- 330: 33

O[C@@H]1C=N1:

H5-O1-C2-C3 angle (degrees): energy (kJ/mol)
- 0: 3
- 30: 2
- 60: 4
- 90: 4
- 120: 2
- 150: 0
- 180: 3
- 210: 7
- 240: 9
- 270: 9
- 300: 9
- 330: 7